# Dissociation curves (calculated, gas phase, molecules kept rigid in the shapes that they have in contact, zero with the same shapes far apart, ±0.1 kcal/mol)

## CS[C@@H](C)Cl and hydrogen cyanide (C#N), S···C

distance (Å): interaction energy (kcal/mol)
3.22: -2.8
3.42: -3.9
3.62: -4.2
3.82: -4.0
4.02: -3.6
4.32: -3.0
4.62: -2.4
5.12: -1.6
5.62: -1.1
6.62: -0.6
7.62: -0.3
9.62: -0.2

## dimethyl sulfide (CSC) and hydrogen sulfide (S), S···S

3.42: -1.6
3.62: -3.3
3.82: -3.6
4.02: -3.4
4.22: -3.0
4.52: -2.3
4.82: -1.6
5.32: -0.9
5.82: -0.6
6.82: -0.2
7.82: -0.1
9.82: 0.0

## trimethylamine (CN(C)C) and pyrrole (c1cc[nH]c1), N···H

1.55: -3.2
1.75: -7.5
1.95: -8.4
2.15: -7.9
2.35: -6.9
2.65: -5.3
2.95: -3.9
3.45: -2.3
3.95: -1.4
4.95: -0.6
5.95: -0.3
7.95: -0.1